## Spider of single atoms of Si, Si39, computed

Start (Å):
Si (2.23, -0.11, -0.09); Si (1.33, 1.61, 0.00); Si (-0.48, 1.94, -0.05); Si (-1.77, 0.86, -0.03); Si (-1.66, -0.90, 0.12); Si (-0.49, -1.86, -0.04); Si (1.38, -1.56, 0.02); Si (3.65, 1.49, 1.02); Si (5.29, 2.16, 1.70); Si (6.48, 2.72, 0.14); Si (7.68, 3.21, -1.40); Si (1.58, 3.74, 0.93); Si (2.18, 5.31, 1.60); Si (2.70, 6.48, 0.19); Si (3.22, 7.78, -1.32); Si (-1.60, 3.70, 0.95); Si (-2.25, 5.27, 1.59); Si (-2.67, 6.52, 0.08); Si (-3.21, 7.74, -1.41); Si (-3.74, 1.47, 0.95); Si (-5.45, 2.13, 1.64); Si (-6.56, 2.74, 0.20); Si (-7.79, 3.23, -1.33); Si (-3.69, -1.61, 0.99); Si (-5.24, -2.28, 1.69); Si (-6.49, -2.92, 0.18); Si (-7.86, -3.22, -1.42); Si (-1.43, -3.80, 0.98); Si (-2.05, -5.45, 1.65); Si (-2.78, -6.55, 0.25); Si (-3.14, -7.75, -1.36); Si (1.54, -3.65, 0.91); Si (2.26, -5.32, 1.61); Si (2.71, -6.42, 0.19); Si (3.24, -7.70, -1.43); Si (3.81, -1.49, 1.00); Si (5.31, -2.13, 1.63); Si (6.50, -2.67, 0.18); Si (7.80, -3.13, -1.48)

Relaxed: Si39
Energy released: 7813 kJ/mol, ±2%